# Enthalpies of isomers of C15H15NO (calculated, isolated molecules, 298.15 K, machine-learned potential, ±3 kJ/mol)

| isomer | relative enthalpy (kJ/mol) |
| --- | --- |
| C#CCC[C@H](C)Oc1cncc2ccccc12 | 118 |
| Cc1ccc(N2C[C@H]2Oc2ccccc2)cc1 | 84 |
| COc1ccc(/C=C/c2ccc(N)cc2)cc1 | 0 |